**Calculated enthalpies of isomers (gas phase, 298.15 K)**

C8H7NO3 (±0.9 kJ/mol)

isomer: relative enthalpy (kJ/mol)
C#CC/C(=C\C=C)C(=O)[N+](=O)[O-]: 0
C#CC/C(=C/C=C)C(=O)[N+](=O)[O-]: 7

C5H7F3OSi (±0.8 kJ/mol)

FC(F)(F)O/C=C/C=C/[SiH3]: 0
FC(F)(F)O/C=C/C=C\[SiH3]: 7
FC(F)(F)O/C=C\C=C/[SiH3]: 6
FC(F)(F)O/C=C\C=C\[SiH3]: 0

C11H11F3O2 (±3 kJ/mol)

O[C@H](Cc1ccc(C(F)(F)F)cc1)[C@@H]1CO1: 122
OC/C=C(\O)Cc1ccc(C(F)(F)F)cc1: 56
CC(=O)C[C@H](O)c1ccc(C(F)(F)F)cc1: 0
O=C(CC(F)(F)F)[C@H](O)Cc1ccccc1: 14
O=C(CCO)Cc1ccc(C(F)(F)F)cc1: 17
C=CC(O)(O)Cc1ccc(C(F)(F)F)cc1: 38
CO/C=C(\O)Cc1ccc(C(F)(F)F)cc1: 101
O=C(CC(F)F)C[C@H](O)c1ccc(F)cc1: 57

C5H8Si (±0.7 kJ/mol)

C#C/C(C)=C/[SiH3]: 4
C#C/C(C)=C\[SiH3]: 0

C12H22N4O2 (±3 kJ/mol)

O=C[C@H]1CNCCC[C@H]1NC(=O)N1CCCNC1: 0
NC[C@H]1CC[C@](O)(CN)C[C@H](CN)N1C#CC=O: 203

C12H16O (±2 kJ/mol)

CC(=O)c1ccccc1C(C)(C)C: 32
COCc1ccc(C2CCC2)cc1: 159
CC(=O)c1ccc(C(C)(C)C)cc1: 0
C#C/C=C/[C@H]1O[C@H]2CCC[C@H]2[C@@H]1C: 257
CCc1cc(CC=O)cc(C)c1C: 29
CCOc1ccc2c(c1)CCCC2: 29
OCC[C@H]1CCc2ccccc2C1: 14
OCCc1ccc(C2CCC2)cc1: 111
CC(=O)c1cccc(C(C)(C)C)c1: 0
C=Cc1cccc(C(C)C)c1OC: 118
CC(=O)Cc1ccc(C(C)C)cc1: 10
C[C@H]1CCc2cccc(CO)c2C1: 6